## Electron affinities of radicals, computed (isolated molecules, 298.15 K, from a machine-learned potential, ±2 kJ/mol)

radical	anion	electron affinity (kJ/mol)
[CH2]C(=O)OCC#CCSC	[CH2-]C(=O)OCC#CCSC	202
CSCC#CC[O]	CSCC#CC[O-]	221